Computed conformers (gas phase, atoms numbered as in the SMILES, hydrogens last, machine-learned potential, ±0.4 kJ/mol):

O/N=C/c1ccc(OC(F)(F)F)cc1

conformer: shape | ΔE (kJ/mol)
1: H15-O1-N2-C3 -180°; N2-C3-C4-C5 2°; C6-C7-O8-C9 -93°; C7-O8-C9-F10 -61° | 0.00
2: H15-O1-N2-C3 -180°; N2-C3-C4-C5 1°; C6-C7-O8-C9 179°; C7-O8-C9-F10 -60° | 0.83
3: H15-O1-N2-C3 -180°; N2-C3-C4-C5 1°; C6-C7-O8-C9 0°; C7-O8-C9-F10 -61° | 1.33

O/N=C\c1ccc(OC(F)(F)F)cc1

1: H15-O1-N2-C3 180°; N2-C3-C4-C5 -179°; C6-C7-O8-C9 1°; C7-O8-C9-F10 -61° | 0.00
2: H15-O1-N2-C3 -180°; N2-C3-C4-C5 179°; C6-C7-O8-C9 174°; C7-O8-C9-F10 64° | 0.10

CC(C)c1ccncc1C(C)(C)C

1: C1-C2-C4-C5 -62°; C8-C9-C10-C11 0° | 0.00
2: C1-C2-C4-C5 -30°; C8-C9-C10-C11 171° | 16.74

C=C(C#N)CO/C=C\C(F)F

1: C1-C2-C5-O6 -3°; C2-C5-O6-C7 -81°; C5-O6-C7-C8 167°; C7-C8-C9-F10 -112° | 0.00
2: C1-C2-C5-O6 -1°; C2-C5-O6-C7 179°; C5-O6-C7-C8 175°; C7-C8-C9-F10 -121° | 3.85
3: C1-C2-C5-O6 -122°; C2-C5-O6-C7 72°; C5-O6-C7-C8 -156°; C7-C8-C9-F10 -110° | 4.93
4: C1-C2-C5-O6 121°; C2-C5-O6-C7 175°; C5-O6-C7-C8 -173°; C7-C8-C9-F10 128° | 7.49

C=Cc1cccc(/C=C\Br)c1

1: C1-C2-C3-C4 167°; C6-C7-C8-C9 -150° | 0.00
2: C1-C2-C3-C4 4°; C6-C7-C8-C9 -150° | 0.82
3: C1-C2-C3-C4 -5°; C6-C7-C8-C9 30° | 1.08
4: C1-C2-C3-C4 177°; C6-C7-C8-C9 -35° | 1.28

CC(=O)O[C@H]1C[C@H]1c1ccc(C)cc1

1: C1-C2-O4-C5 173°; C2-O4-C5-C6 -158°; C6-C7-C8-C9 151° | 0.00
2: C1-C2-O4-C5 174°; C2-O4-C5-C6 -158°; C6-C7-C8-C9 -30° | 0.07
3: C1-C2-O4-C5 173°; C2-O4-C5-C6 -156°; C6-C7-C8-C9 155° | 0.17
4: C1-C2-O4-C5 -178°; C2-O4-C5-C6 88°; C6-C7-C8-C9 -43° | 8.40
5: C1-C2-O4-C5 -4°; C2-O4-C5-C6 -149°; C6-C7-C8-C9 25° | 21.80